Computed bond dissociation enthalpies (gas phase, 298.15 K, ±0.02 eV)

CSc1nc(C=O)co1:

| bond | radicals formed | bond dissociation enthalpy (eV) |
| --- | --- | --- |
| C-H | CSc1nc(C=O)[c]o1 + hydrogen atom ([H]) | 5.315 |
| C-C | CSc1n[c]co1 + formyl radical ([CH]=O) | 4.528 |
| C-H | [CH2]Sc1nc(C=O)co1 + hydrogen atom ([H]) | 4.180 |
| C-S | C[S] + O=Cc1co[c]n1 | 4.111 |
| C-H | CSc1nc([C]=O)co1 + hydrogen atom ([H]) | 3.971 |
| C-S | methyl radical ([CH3]) + O=Cc1coc([S])n1 | 3.035 |

C=C(OC(C)=O)C1CO1:

| bond | radicals formed | bond dissociation enthalpy (eV) |
| --- | --- | --- |
| C-H | [CH]=C(OC(C)=O)C1CO1 + hydrogen atom ([H]) | 4.988 |
| C-C | C=[C]OC(C)=O + [CH]1CO1 | 4.692 |
| C-H | C=C(OC(C)=O)C1[CH]O1 + hydrogen atom ([H]) | 4.536 |
| C-H | [CH2]C(=O)OC(=C)C1CO1 + hydrogen atom ([H]) | 4.272 |
| C-O | C=[C]C1CO1 + CC([O])=O | 4.232 |
| C-H | C=C(OC(C)=O)[C]1CO1 + hydrogen atom ([H]) | 4.197 |
| C-C | C=C(O[C]=O)C1CO1 + methyl radical ([CH3]) | 4.133 |
| C-O | C=C([O])C1CO1 + acetyl radical (C[C]=O) | 3.143 |

CC(=O)C1CC(S)CO1:

| bond | radicals formed | bond dissociation enthalpy (eV) |
| --- | --- | --- |
| C-H | CC(=O)C1[CH]C(S)CO1 + hydrogen atom ([H]) | 4.198 |
| C-H | [CH2]C(=O)C1CC(S)CO1 + hydrogen atom ([H]) | 4.149 |
| C-H | CC(=O)C1C[C](S)CO1 + hydrogen atom ([H]) | 4.023 |
| C-H | CC(=O)C1CC(S)[CH]O1 + hydrogen atom ([H]) | 4.015 |
| S-H | CC(=O)C1CC([S])CO1 + hydrogen atom ([H]) | 3.760 |
| C-C | methyl radical ([CH3]) + O=[C]C1CC(S)CO1 | 3.698 |
| C-H | CC(=O)[C]1CC(S)CO1 + hydrogen atom ([H]) | 3.477 |
| C-C | acetyl radical (C[C]=O) + SC1C[CH]OC1 | 3.357 |
| C-S | CC(=O)C1C[CH]CO1 + sulfanyl radical ([SH]) | 3.138 |

SN1CCOCC1:

| bond | radicals formed | bond dissociation enthalpy (eV) |
| --- | --- | --- |
| C-H | SN1C[CH]OCC1 + hydrogen atom ([H]) | 4.215 |
| C-H | SN1[CH]COCC1 + hydrogen atom ([H]) | 4.111 |
| S-H | [S]N1CCOCC1 + hydrogen atom ([H]) | 3.081 |
| N-S | sulfanyl radical ([SH]) + C1COCC[N]1 | 2.712 |

CCCC(N)CCN:

| bond | radicals formed | bond dissociation enthalpy (eV) |
| --- | --- | --- |
| C-H | [CH2]CCC(N)CCN + hydrogen atom ([H]) | 4.395 |
| N-H | CCCC(N)CC[NH] + hydrogen atom ([H]) | 4.323 |
| N-H | CCCC([NH])CCN + hydrogen atom ([H]) | 4.314 |
| C-H | CCCC(N)[CH]CN + hydrogen atom ([H]) | 4.303 |
| C-H | CC[CH]C(N)CCN + hydrogen atom ([H]) | 4.301 |
| C-H | C[CH]CC(N)CCN + hydrogen atom ([H]) | 4.239 |
| C-H | CCC[C](N)CCN + hydrogen atom ([H]) | 3.958 |
| C-H | CCCC(N)C[CH]N + hydrogen atom ([H]) | 3.898 |
| C-C | methyl radical ([CH3]) + [CH2]CC(N)CCN | 3.816 |
| C-C | ethyl radical ([CH2]C) + [CH2]C(N)CCN | 3.815 |
| C-N | CCC[CH]CCN + amino radical ([NH2]) | 3.714 |
| C-N | [CH2]CC(N)CCC + amino radical ([NH2]) | 3.708 |
| C-C | CCC[CH]N + [CH2]CN | 3.581 |
| C-C | [CH2]C(N)CCC + [CH2]N | 3.565 |
| C-C | [CH2]CC + N[CH]CCN | 3.551 |

CC(=O)CC(=O)CS:

| bond | radicals formed | bond dissociation enthalpy (eV) |
| --- | --- | --- |
| C-H | [CH2]C(=O)CC(=O)CS + hydrogen atom ([H]) | 4.192 |
| C-H | CC(=O)[CH]C(=O)CS + hydrogen atom ([H]) | 3.975 |
| S-H | CC(=O)CC(=O)C[S] + hydrogen atom ([H]) | 3.785 |
| C-C | methyl radical ([CH3]) + O=[C]CC(=O)CS | 3.703 |
| C-H | CC(=O)CC(=O)[CH]S + hydrogen atom ([H]) | 3.582 |
| C-C | CC(=O)C[C]=O + [CH2]S | 3.383 |
| C-C | [CH2]C(C)=O + O=[C]CS | 3.383 |
| C-C | acetyl radical (C[C]=O) + [CH2]C(=O)CS | 3.347 |
| C-S | [CH2]C(=O)CC(C)=O + sulfanyl radical ([SH]) | 2.969 |

O=C1CCCC1C1CC1:

| bond | radicals formed | bond dissociation enthalpy (eV) |
| --- | --- | --- |
| C-H | O=C1CCCC1C1[CH]C1 + hydrogen atom ([H]) | 4.709 |
| C-H | O=C1CCCC1[C]1CC1 + hydrogen atom ([H]) | 4.554 |
| C-H | O=C1CC[CH]C1C1CC1 + hydrogen atom ([H]) | 4.287 |
| C-H | O=C1C[CH]CC1C1CC1 + hydrogen atom ([H]) | 4.272 |
| C-H | O=C1[CH]CCC1C1CC1 + hydrogen atom ([H]) | 3.968 |
| C-C | O=C1[CH]CCC1 + [CH]1CC1 | 3.893 |
| C-H | O=C1CCC[C]1C1CC1 + hydrogen atom ([H]) | 3.643 |

N#Cc1ocnc1CO:

| bond | radicals formed | bond dissociation enthalpy (eV) |
| --- | --- | --- |
| C-C | [C]#N + OCc1[c]ocn1 | 6.024 |
| C-H | N#Cc1o[c]nc1CO + hydrogen atom ([H]) | 5.189 |
| C-C | N#Cc1[c]nco1 + [CH2]O | 4.710 |
| O-H | N#Cc1ocnc1C[O] + hydrogen atom ([H]) | 4.642 |
| C-O | [CH2]c1ncoc1C#N + hydroxyl radical ([OH]) | 3.488 |
| C-H | N#Cc1ocnc1[CH]O + hydrogen atom ([H]) | 3.472 |